Calculated positions (Å), a molecule relaxed and distorted. Atoms in the order of the SMILES, hydrogens last

O=C(Cc1ccco1)C(=O)CC(F)(F)F

5.852 eV higher:
atom x y z
O1 -0.074 2.149 1.669
C2 0.359 0.999 1.372
C3 0.053 -0.156 2.174
C4 -0.540 -1.049 0.845
C5 -0.376 -2.046 0.286
C6 -1.243 -2.400 -0.630
C7 -2.257 -1.608 -0.284
O8 -1.918 -0.774 0.799
C9 1.331 0.921 0.261
O10 2.458 0.213 0.513
C11 1.357 1.892 -0.833
C12 0.609 1.397 -2.008
F13 0.377 2.373 -2.872
F14 0.976 0.291 -2.480
F15 -0.737 1.012 -1.399
H16 -0.635 0.024 2.928
H17 1.024 -0.649 2.409
H18 0.761 -2.503 0.361
H19 -1.320 -3.242 -1.168
H20 -3.304 -1.467 -0.587
H21 1.048 2.965 -0.432
H22 2.324 1.968 -1.217

Relaxed:
atom x y z
O1 -0.073 2.183 1.618
C2 0.394 1.095 1.385
C3 0.004 -0.188 2.079
C4 -0.656 -1.083 1.090
C5 -0.216 -2.109 0.319
C6 -1.321 -2.491 -0.507
C7 -2.339 -1.662 -0.177
O8 -1.954 -0.792 0.794
C9 1.496 0.972 0.322
O10 2.397 0.183 0.475
C11 1.422 1.929 -0.848
C12 0.500 1.386 -1.913
F13 0.366 2.253 -2.918
F14 0.958 0.242 -2.425
F15 -0.722 1.141 -1.424
H16 -0.660 0.051 2.906
H17 0.905 -0.676 2.449
H18 0.774 -2.529 0.334
H19 -1.351 -3.274 -1.243
H20 -3.354 -1.565 -0.516
H21 1.022 2.886 -0.519
H22 2.411 2.047 -1.281